**Enthalpies of isomers (computed, gas phase, 298.15 K)**

C10H18O (±2 kJ/mol)

isomer: relative enthalpy (kJ/mol)
- CC(C)[C@H](C=O)CC1CCC1: 79.4
- CCO[C@@]12CCC[C@@H]1CCC2: 0.0
- CC(=O)[C@H]1CC[C@@H]1C(C)(C)C: 30.5
- OCC[C@]12CCCC[C@H]1CC2: 55.0

C5H5NO3 (±1.7 kJ/mol)

- C#CCC(=O)C[N+](=O)[O-]: 463.0
- N#CC(=O)CCC(=O)O: 14.4
- CC(=O)OCC(=O)C#N: 64.6
- CC(=O)OC(=O)CC#N: 0.0

C15H20N4O2S (±1.3 kJ/mol)

- CC(=O)Nc1ccnnc1C(=O)N[C@H]1CCC[C@H]2SCC[C@H]21: 4.6
- CC(=O)Nc1ccnnc1C(=O)N[C@H]1CCC[C@@H]2SCC[C@@H]12: 3.3
- CC(=O)Nc1ccnnc1C(=O)N[C@H]1CCC[C@H]2SCC[C@@H]21: 0.0
- CC(=O)Nc1ccnnc1C(=O)N[C@H]1CCC[C@@H]2SCC[C@H]12: 5.7

C8H15NO (±0.8 kJ/mol)

- C1CC[C@H]2OCNC[C@H]2C1: 31.3
- C1CC[C@H]2OCNC[C@@H]2C1: 0.0

C10H17NO (±0.9 kJ/mol)

- NC(=O)[C@H]1CCC[C@H](C2CC2)C1: 3.7
- NC(=O)[C@H]1CCC[C@@H](C2CC2)C1: 0.0

C9H9Cl (±1.9 kJ/mol)

- Cl/C=C\Cc1ccccc1: 19.1
- Cc1ccc(/C=C/Cl)cc1: 3.7
- C=CCc1ccc(Cl)cc1: 19.5
- C/C=C/c1cccc(Cl)c1: 0.0

C7H11FO2 (±0.8 kJ/mol)

- CC(=O)O[C@H]1CC[C@H](F)C1: 0.0
- CC(=O)O[C@H]1CC[C@@H](F)C1: 3.1

C8H7N3O (±2 kJ/mol)

- Nc1cc(-c2ccncc2)on1: 186.3
- N#Cc1cc(N)ccc1C(N)=O: 0.0
- Nc1nccc(-c2ccco2)n1: 67.6
- OCc1ccc2cnnnc2c1: 242.1
- C#Cc1cnc(NC(C)=O)cn1: 196.7
- CC(=O)Nc1ncccc1C#N: 36.8
- C=Cc1nc(C#N)cc(OC)n1: 156.2
- CC(=O)Nc1ccnc(C#N)c1: 48.3